Acidities (calculated, gas phase, 298.15 K, from a machine-learned potential, ±0.02 eV):

N#CCC(O)COS(=O)(=O)O:

| ion formed | atom | deprotonation enthalpy (eV) |
| --- | --- | --- |
| N#CCC(O)COS(=O)(=O)[O-] | O | 13.172 |
| N#C[CH-]C(O)COS(=O)(=O)O | C | 14.806 |

NC(=O)CC(O)CBr:

| ion formed | atom | deprotonation enthalpy (eV) |
| --- | --- | --- |
| [NH-]C(=O)CC(O)CBr | N | 15.023 |
| NC(=O)CC([O-])CBr | O | 15.176 |
| NC(=O)[CH-]C(O)CBr | C | 15.555 |

NC(=O)CC(O)CC(=O)OO:

| ion formed | atom | deprotonation enthalpy (eV) |
| --- | --- | --- |
| [NH-]C(=O)CC(O)CC(=O)OO | N | 14.888 |
| NC(=O)CC(O)[CH-]C(=O)OO | C | 14.942 |
| NC(=O)CC([O-])CC(=O)OO | O | 15.010 |
| NC(=O)CC(O)CC(=O)O[O-] | O | 15.052 |
| NC(=O)[CH-]C(O)CC(=O)OO | C | 15.273 |

NC(=O)CC(O)CC(F)(F)F:

| ion formed | atom | deprotonation enthalpy (eV) |
| --- | --- | --- |
| [NH-]C(=O)CC(O)CC(F)(F)F | N | 14.987 |
| NC(=O)CC([O-])CC(F)(F)F | O | 15.107 |
| NC(=O)[CH-]C(O)CC(F)(F)F | C | 15.594 |

NC(=O)CC(O)CC1CC1:

| ion formed | atom | deprotonation enthalpy (eV) |
| --- | --- | --- |
| [NH-]C(=O)CC(O)CC1CC1 | N | 15.167 |
| NC(=O)CC([O-])CC1CC1 | O | 15.341 |
| NC(=O)[CH-]C(O)CC1CC1 | C | 15.860 |

NC(=O)CC(O)CC=O:

| ion formed | atom | deprotonation enthalpy (eV) |
| --- | --- | --- |
| NC(=O)CC(O)[CH-]C=O | C | 14.954 |
| [NH-]C(=O)CC(O)CC=O | N | 14.988 |
| NC(=O)CC([O-])CC=O | O | 15.133 |
| NC(=O)[CH-]C(O)CC=O | C | 15.610 |

NC(=O)CC(O)CF:

| ion formed | atom | deprotonation enthalpy (eV) |
| --- | --- | --- |
| [NH-]C(=O)CC(O)CF | N | 15.075 |
| NC(=O)CC([O-])CF | O | 15.208 |
| NC(=O)[CH-]C(O)CF | C | 15.685 |

NC(=O)CC(O)CN[N+](=O)[O-]:

| ion formed | atom | deprotonation enthalpy (eV) |
| --- | --- | --- |
| NC(=O)CC(O)C[N-][N+](=O)[O-] | N | 14.159 |
| NC(=O)CC([O-])CN[N+](=O)[O-] | O | 14.747 |
| [NH-]C(=O)CC(O)CN[N+](=O)[O-] | N | 14.753 |
| NC(=O)[CH-]C(O)CN[N+](=O)[O-] | C | 15.161 |